Enthalpies of isomers (calculated, isolated molecules, 298.15 K, ±0.4 kcal/mol):

**C14H13FN4O2**

isomer,ΔH relative to the lowest isomer listed (kcal/mol)
CC(=O)c1cccc(NC(=O)Nc2cnn(/C=C\F)c2)c1,0.0
CC(=O)c1cccc(NC(=O)Nc2cnn(/C=C/F)c2)c1,1.3

**C5H10F2O3S**

isomer,ΔH relative to the lowest isomer listed (kcal/mol)
C[S@@](=O)C[C@H](O)[C@@H](O)C(F)F,0.0
C[S@@](=O)COCOCC(F)F,22.3